Calculated positions (Å), relaxed molecules. Atoms in the order of the SMILES, hydrogens last

# C=C(C)[C@H]1C(=O)NC(=O)[C@@H]1c1ccccc1

atom,x (Å),y (Å),z (Å)
C1,-2.779,-0.321,0.115
C2,-2.024,0.675,-0.352
C3,-2.399,2.118,-0.197
C4,-0.721,0.379,-1.040
C5,-0.520,1.151,-2.340
O6,-1.324,1.349,-3.213
N7,0.799,1.573,-2.363
C8,1.519,1.298,-1.212
O9,2.688,1.530,-1.060
C10,0.540,0.706,-0.204
C11,1.065,-0.459,0.583
C12,1.937,-1.386,0.014
C13,2.351,-2.499,0.736
C14,1.897,-2.698,2.036
C15,1.028,-1.778,2.611
C16,0.617,-0.664,1.887
H17,-3.701,-0.122,0.642
H18,-2.492,-1.354,-0.023
H19,-1.597,2.693,0.272
H20,-3.292,2.224,0.415
H21,-2.591,2.565,-1.173
H22,-0.691,-0.678,-1.314
H23,1.203,2.046,-3.155
H24,0.307,1.523,0.485
H25,2.312,-1.233,-0.990
H26,3.034,-3.205,0.286
H27,2.223,-3.562,2.598
H28,0.674,-1.924,3.621
H29,-0.061,0.050,2.334

# N#Cc1ccc(C[C@](N)(O)CN)cc1

atom,x (Å),y (Å),z (Å)
N1,-5.183,-0.558,2.033
C2,-4.050,-0.514,1.800
C3,-2.648,-0.459,1.504
C4,-2.008,-1.570,0.953
C5,-0.650,-1.508,0.668
C6,0.087,-0.349,0.920
C7,1.540,-0.279,0.558
C8,1.836,0.509,-0.730
N9,3.246,0.363,-0.987
O10,1.483,1.869,-0.554
C11,1.083,-0.039,-1.954
N12,-0.266,0.520,-2.033
C13,-0.566,0.751,1.485
C14,-1.919,0.702,1.775
H15,-2.572,-2.471,0.757
H16,-0.155,-2.372,0.246
H17,1.942,-1.285,0.440
H18,2.094,0.212,1.361
H19,3.775,0.647,-0.172
H20,3.511,0.991,-1.737
H21,0.615,1.958,-0.980
H22,1.117,-1.130,-1.935
H23,1.630,0.290,-2.838
H24,-0.594,0.537,-2.987
H25,-0.925,-0.018,-1.489
H26,-0.002,1.650,1.685
H27,-2.421,1.554,2.209